# Tautomers, computed (isolated molecules, 298.15 K, ±0.5 kcal/mol)

tautomer A	tautomer B	ΔH (A to B) (kcal/mol)	ΔG (A to B) (kcal/mol)
CC(=O)CCC(=N)OCS	CC(O)=CCC(=N)OCS	10.7	10.8
CC(=O)CCC(=N)OCS	C=C(O)CCC(=N)OCS	13.8	14.0